Computed bonds broken and formed (isolated molecules, 298.15 K, bond dissociation enthalpies in kcal/mol, from a machine-learned potential, ±0.5 kcal/mol)

Nc1nc(C=O)c[nH]1 + N -> NN + O=Cc1c[nH]cn1
Broken: N-C in Nc1nc(C=O)c[nH]1 110.8, N-H in N 107.2
Formed: N-N in NN 65.4, C-H in O=Cc1c[nH]cn1 117.2
ΔH = 218.0 - 182.6 = 35.4 kcal/mol

Nc1ncc[nH]1 + C -> CN + c1c[nH]cn1
Broken: N-C in Nc1ncc[nH]1 109.9, C-H in C 104.7
Formed: N-C in CN 84.2, C-H in c1c[nH]cn1 116.8
ΔH = 214.6 - 201.0 = 13.6 kcal/mol